## Tautomers (calculated, isolated molecules, 298.15 K, machine-learned potential, ±2 kJ/mol)

tautomer A          tautomer B          ΔH (A to B) (kJ/mol)  ΔG (A to B) (kJ/mol)  B at equilibrium (%)
C#CCC(=O)C=CCC1CC1  C#CC=C(O)CC=CC1CC1  17                    19                    <1
C#CCC(=O)C=CCC1CC1  C#CC=C(O)C=CCC1CC1  8                     10                    1
C#CCC(=O)C=CCC1CC1  C#CCC(O)=CC=CC1CC1  30                    30                    <1
C#CCC(=O)C=CCC1CC1  C#CCC(=O)CC=CC1CC1  4                     4                     16